**Tautomers, computed (gas phase, 298.15 K, ±0.2 to 0.5 kcal/mol)**

tautomer A: tautomer B, ΔH (A to B) (kcal/mol), ΔG (A to B) (kcal/mol)
- CCN=O: CC=NO, -15.3, -15.3
- N#CC(N)C(=O)NCC=O: N#CC(N)C(O)=NCC=O, 14.5, 15.1
- N#CC(N)C(=O)NCC=O: N#CC(N)=C(O)NC=CO, 18.1, 17.8
- N#CC(N)C(=O)NCC=O: N#CC(N)=C(O)NCC=O, 11.0, 11.4
- N#CC(N)C(=O)NCC=O: N#CC(=N)C(O)NCC=O, 22.4, 23.1